Tautomeric equilibria, calculated (gas phase, 298.15 K, ±1.4 kJ/mol):

tautomer A	tautomer B	ΔH (A to B) (kJ/mol)	ΔG (A to B) (kJ/mol)	B at equilibrium (%)
N=C(O)CC(F)F	NC(=O)CC(F)F	-50.1	-51.9	>99
N=C(O)CC(F)F	NC(O)=CC(F)F	37.3	37.6	<1
N=C(O)CC(N)=O	N=C(O)CC(=N)O	53.4	53.6	<1
N=C(O)CC(N)=O	NC(=O)C=C(N)O	-25.9	-22.5	>99
N=C(O)CC(N)=O	NC(=O)CC(N)=O	-57.6	-59.1	>99
N=C(O)CC(N)=O	N=C(O)C=C(N)O	53.6	56.5	<1